Proton affinities (calculated, gas phase, 298.15 K, from a machine-learned potential, ±2 kJ/mol):

COc1c(F)ccc(C(C)(C)C)c1C(F)(F)F

ion formed,atom,proton affinity (kJ/mol)
C[OH+]c1c(F)ccc(C(C)(C)C)c1C(F)(F)F,O,792.7

COc1c(F)ccn1C#N

ion formed,atom,proton affinity (kJ/mol)
COc1c(F)ccn1C#[NH+],N,802.1
C[OH+]c1c(F)ccn1C#N,O,714.2